Bond lengths and angles (calculated, isolated molecules, atoms numbered as in the SMILES, hydrogens last)

N=C(CC1CC1)[N+](=O)[O-]:

bond: length (Å)
N1=C2: 1.252
C2-C3: 1.491
C3-C4: 1.512
C4-C5: 1.500
C5-C6: 1.504
C2-N7: 1.529
N7=O8: 1.219
N7-O9: 1.219
C6-C4: 1.502

angle: value (degrees)
N1-C2-C3: 126.6
N1-C2-N7: 118.5
C3-C2-N7: 114.8
C2-C3-C4: 112.0
C3-C4-C5: 118.3
C3-C4-C6: 118.2
C5-C4-C6: 60.1
C4-C5-C6: 60.0
C5-C6-C4: 59.9
C2-N7-O8: 117.1
C2-N7-O9: 117.1
O8-N7-O9: 125.8

CCn1ncc([Si](C)(C)C)n1:

bond: length (Å)
C1-C2: 1.518
C2-N3: 1.451
N3:N4: 1.323
N4:C5: 1.335
C5:C6: 1.404
C6-Si7: 1.866
Si7-C8: 1.864
Si7-C9: 1.864
Si7-C10: 1.866
C6:N11: 1.349
N11:N3: 1.322

angle: value (degrees)
C1-C2-N3: 111.4
C2-N3-N4: 121.8
C2-N3-N11: 122.1
N4-N3-N11: 115.8
N3-N4-C5: 103.3
N4-C5-C6: 109.7
C5-C6-Si7: 131.4
C5-C6-N11: 106.6
Si7-C6-N11: 122.0
C6-Si7-C8: 109.0
C6-Si7-C9: 109.0
C6-Si7-C10: 107.0
C8-Si7-C9: 110.1
C8-Si7-C10: 110.8